# Conformers (computed, gas phase, atoms numbered as in the SMILES, hydrogens last, machine-learned potential, ±0.1 kcal/mol)

## C[C@]12CC[C@H]1CCCC[C@H]2NC(=O)c1cscn1

conformer	shape	energy above the lowest (kcal/mol)
1	C9-C10-N11-C12 -142°; C10-N11-C12-O13 0°; N11-C12-C14-C15 -179°	0.00
2	C9-C10-N11-C12 -111°; C10-N11-C12-O13 0°; N11-C12-C14-C15 180°	0.73
3	C9-C10-N11-C12 -86°; C10-N11-C12-O13 -3°; N11-C12-C14-C15 -180°	0.74
4	C9-C10-N11-C12 -83°; C10-N11-C12-O13 -2°; N11-C12-C14-C15 178°	1.69

## C[C@]12CC[C@H]1CCCC[C@@H]2NC(=O)c1cscn1

conformer	shape	energy above the lowest (kcal/mol)
1	C9-C10-N11-C12 129°; C10-N11-C12-O13 -2°; N11-C12-C14-C15 -179°	0.00
2	C9-C10-N11-C12 79°; C10-N11-C12-O13 -1°; N11-C12-C14-C15 180°	0.07
3	C9-C10-N11-C12 130°; C10-N11-C12-O13 -2°; N11-C12-C14-C15 -179°	0.96
4	C9-C10-N11-C12 78°; C10-N11-C12-O13 4°; N11-C12-C14-C15 -180°	1.71